## Computed isomers of C8H10O4S (isolated molecules, 298.15 K, ±1 kJ/mol)

isomer,relative enthalpy (kJ/mol)
C=C/C=C(\C(=O)C(=O)OC)[S@](C)=O,0
C=C/C=C(/C(=O)C(=O)OC)[S@](C)=O,1